Reaction enthalpies from bond strengths, calculated (isolated molecules, 298.15 K, bond dissociation enthalpies in kcal/mol, ±0.5 kcal/mol)

O=[N+]([O-])CC=CF + ammonia, N → NCC=CF + O=[NH+][O-]: ΔH 11.4 kcal/mol
  broken: C-N in O=[N+]([O-])CC=CF 45.1, N-H in ammonia, N 107.2
  formed: C-N in NCC=CF 70.5, N-H in O=[NH+][O-] 70.4

O=[N+]([O-])c1ccc(C=CCBr)cc1 + chloromethane, CCl → bromomethane, CBr + O=[N+]([O-])c1ccc(C=CCCl)cc1: ΔH 0.3 kcal/mol
  broken: Br-C in O=[N+]([O-])c1ccc(C=CCBr)cc1 51.0, C-Cl in chloromethane, CCl 83.6
  formed: Br-C in bromomethane, CBr 70.2, C-Cl in O=[N+]([O-])c1ccc(C=CCCl)cc1 64.1

OB(O)CC=CCCl + hydrogen, [H][H] → hydrogen chloride, Cl + CC=CCB(O)O: ΔH -15.8 kcal/mol
  broken: Cl-C in OB(O)CC=CCCl 70.1, H-H in hydrogen, [H][H] 104.1
  formed: Cl-H in hydrogen chloride, Cl 103.0, C-H in CC=CCB(O)O 87.0